**Calculated electron affinities of radicals (isolated molecules, 298.15 K, machine-learned potential, ±2 kJ/mol)**

radical: anion | electron affinity (kJ/mol)
[CH2]C(=O)OCC(=O)C=CCCO: [CH2-]C(=O)OCC(=O)C=CCCO | 216
CC(=O)O[CH]C(=O)C=CCCO: CC(=O)O[CH-]C(=O)C=CCCO | 238
CC(=O)OCC(=O)C=CCC[O]: CC(=O)OCC(=O)C=CCC[O-] | 263